**Effects of one substituent, calculated (isolated molecules, 298.15 K, from a machine-learned potential, ±2 kJ/mol)**

Bond dissociation enthalpy

| substituent | molecule | product | bond dissociation enthalpy (kJ/mol) |
| --- | --- | --- | --- |
| vinyl | C=CCC(O)S | C=C[CH]C(O)S + [H] | 364.6 |
| ethynyl | C#CCC(O)S | C#C[CH]C(O)S + [H] | 376.5 |
| amino | NCC(O)S | N[CH]C(O)S + [H] | 382.6 |
| cyano | N#CCC(O)S | N#C[CH]C(O)S + [H] | 394.0 |
| hydroxy | OCC(O)S | O[CH]C(O)S + [H] | 395.0 |
| methoxycarbonyl | COC(=O)CC(O)S | COC(=O)[CH]C(O)S + [H] | 399.5 |
| methoxy | COCC(O)S | CO[CH]C(O)S + [H] | 402.8 |
| bromo | OC(S)CBr | OC(S)[CH]Br + [H] | 415.2 |
| fluoro | OC(S)CF | OC(S)[CH]F + [H] | 420.2 |
| H | CC(O)S | [CH2]C(O)S + [H] | 425.0 |

Loss of hydrogen from the alcohol

| substituent | molecule | product | reaction enthalpy (kJ/mol) |
| --- | --- | --- | --- |
| tert-butyl | CC(C)(C)CC(O)C(=O)O | CC(C)(C)CC(=O)C(=O)O + [H][H] | 75.9 |
| H | lactic acid, CC(O)C(=O)O | CC(=O)C(=O)O + [H][H] | 79.2 |
| carboxymethyl | O=C(O)CCC(O)C(=O)O | O=C(O)CCC(=O)C(=O)O + [H][H] | 80.3 |
| mercapto | O=C(O)C(O)CS | O=C(O)C(=O)CS + [H][H] | 86.1 |
| 2-furyl | O=C(O)C(O)Cc1ccco1 | O=C(O)C(=O)Cc1ccco1 + [H][H] | 89.0 |
| acetyl | CC(=O)CC(O)C(=O)O | CC(=O)CC(=O)C(=O)O + [H][H] | 92.7 |

Proton affinity

| substituent | molecule | product | proton affinity (kJ/mol) |
| --- | --- | --- | --- |
| cyano | N#CCC(=O)c1cccc(Br)c1 | N#CCC(=[OH+])c1cccc(Br)c1 | 810.8 |
| trifluoromethyl | O=C(CC(F)(F)F)c1cccc(Br)c1 | [OH+]=C(CC(F)(F)F)c1cccc(Br)c1 | 818.5 |
| methyl | CCC(=O)c1cccc(Br)c1 | CCC(=[OH+])c1cccc(Br)c1 | 839.5 |
| H | CC(=O)c1cccc(Br)c1 | CC(=[OH+])c1cccc(Br)c1 | 841.8 |
| methylsulfonyl | CS(=O)(=O)CC(=O)c1cccc(Br)c1 | CS(=O)(=O)CC(=[OH+])c1cccc(Br)c1 | 847.4 |
| carboxy | O=C(O)CC(=O)c1cccc(Br)c1 | O=C(O)CC(=[OH+])c1cccc(Br)c1 | 849.6 |
| hydroxy | O=C(CO)c1cccc(Br)c1 | OCC(=[OH+])c1cccc(Br)c1 | 852.7 |
| ethyl | CCCC(=O)c1cccc(Br)c1 | CCCC(=[OH+])c1cccc(Br)c1 | 856.2 |
| mercapto | O=C(CS)c1cccc(Br)c1 | [OH+]=C(CS)c1cccc(Br)c1 | 858.8 |
| isopropyl | CC(C)CC(=O)c1cccc(Br)c1 | CC(C)CC(=[OH+])c1cccc(Br)c1 | 859.6 |
| benzyl | O=C(CCc1ccccc1)c1cccc(Br)c1 | [OH+]=C(CCc1ccccc1)c1cccc(Br)c1 | 862.9 |
| vinyl | C=CCC(=O)c1cccc(Br)c1 | C=CCC(=[OH+])c1cccc(Br)c1 | 865.4 |
| acetoxy | CC(=O)OCC(=O)c1cccc(Br)c1 | CC(=O)OCC(=[OH+])c1cccc(Br)c1 | 865.4 |
| tert-butyl | CC(C)(C)CC(=O)c1cccc(Br)c1 | CC(C)(C)CC(=[OH+])c1cccc(Br)c1 | 865.9 |
| formyl | O=CCC(=O)c1cccc(Br)c1 | O=CCC(=[OH+])c1cccc(Br)c1 | 866.1 |
| methylthio | CSCC(=O)c1cccc(Br)c1 | CSCC(=[OH+])c1cccc(Br)c1 | 870.0 |
| cyclopropyl | O=C(CC1CC1)c1cccc(Br)c1 | [OH+]=C(CC1CC1)c1cccc(Br)c1 | 874.9 |
| phenyl | O=C(Cc1ccccc1)c1cccc(Br)c1 | [OH+]=C(Cc1ccccc1)c1cccc(Br)c1 | 876.4 |
| methoxy | COCC(=O)c1cccc(Br)c1 | COCC(=[OH+])c1cccc(Br)c1 | 878.3 |
| amino | NCC(=O)c1cccc(Br)c1 | NCC(=[OH+])c1cccc(Br)c1 | 897.2 |